Effects of one substituent, calculated (isolated molecules, 298.15 K, from a machine-learned potential, ±0.5 kcal/mol)

Bond dissociation enthalpy:

| substituent | molecule | product | bond dissociation enthalpy (kcal/mol) |
| --- | --- | --- | --- |
| isopropyl | C#CCCOC(=N)CC(C)C | C#CCCOC(=[N])CC(C)C + [H] | 98.1 |
| H | C#CCCOC(C)=N | C#CCCOC(C)=[N] + [H] | 98.3 |
| isopropenyl | C#CCCOC(=N)CC(=C)C | C#CCCOC(=[N])CC(=C)C + [H] | 99.0 |
| acetamido | C#CCCOC(=N)CNC(C)=O | C#CCCOC(=[N])CNC(C)=O + [H] | 99.5 |
| 2-furyl | C#CCCOC(=N)Cc1ccco1 | C#CCCOC(=[N])Cc1ccco1 + [H] | 100.0 |
| propynyl | C#CCCOC(=N)CC#CC | C#CCCOC(=[N])CC#CC + [H] | 101.0 |

| substituent | molecule | product | bond dissociation enthalpy (kcal/mol) |
| --- | --- | --- | --- |
| 4-methoxyphenyl | COc1ccc(CC(=C=O)C(=O)O)cc1 | COc1ccc([CH]C(=C=O)C(=O)O)cc1 + [H] | 83.2 |
| oxiranyl | O=C=C(CC1CO1)C(=O)O | O=C=C([CH]C1CO1)C(=O)O + [H] | 89.5 |
| carboxy | O=C=C(CC(=O)O)C(=O)O | O=C=C([CH]C(=O)O)C(=O)O + [H] | 91.6 |
| cyclobutyl | O=C=C(CC1CCC1)C(=O)O | O=C=C([CH]C1CCC1)C(=O)O + [H] | 92.5 |
| H | CC(=C=O)C(=O)O | [CH2]C(=C=O)C(=O)O + [H] | 93.4 |
| isopropyl | CC(C)CC(=C=O)C(=O)O | CC(C)[CH]C(=C=O)C(=O)O + [H] | 94.8 |

Imine formation with methylamine with CN:

| substituent | molecule | product | reaction enthalpy (kcal/mol) |
| --- | --- | --- | --- |
| acetamido | COC(=O)C(O)C(=O)CNC(C)=O | CN=C(CNC(C)=O)C(O)C(=O)OC + O | -3.0 |
| 4-aminophenyl | COC(=O)C(O)C(=O)Cc1ccc(N)cc1 | CN=C(Cc1ccc(N)cc1)C(O)C(=O)OC + O | -1.5 |
| 4-chlorophenyl | COC(=O)C(O)C(=O)Cc1ccc(Cl)cc1 | CN=C(Cc1ccc(Cl)cc1)C(O)C(=O)OC + O | -1.4 |
| H | COC(=O)C(O)C(C)=O | CN=C(C)C(O)C(=O)OC + O | -1.3 |
| acetoxy | COC(=O)C(O)C(=O)COC(C)=O | CN=C(COC(C)=O)C(O)C(=O)OC + O | -1.0 |
| chloromethyl | COC(=O)C(O)C(=O)CCCl | CN=C(CCCl)C(O)C(=O)OC + O | -0.9 |